## Conformers of CCO[C@H]1[C@H](COCO)[C@@H](CCO)C[C@]1(N)Cl, calculated (isolated molecules, atoms numbered as in the SMILES, hydrogens last, ±0.004 eV)

conformer: shape, energy above the lowest (eV)
1: C1-C2-O3-C4 -178°; C2-O3-C4-C5 141°; C4-C5-C6-O7 -58°; C5-C6-O7-C8 -179°; C6-O7-C8-O9 69°, 0.000
2: C1-C2-O3-C4 -174°; C2-O3-C4-C5 156°; C4-C5-C6-O7 177°; C5-C6-O7-C8 -83°; C6-O7-C8-O9 -70°; hydrogen bond O13-H···O3 1.97 Å, 0.109
3: C1-C2-O3-C4 -178°; C2-O3-C4-C5 81°; C4-C5-C6-O7 67°; C5-C6-O7-C8 -179°; C6-O7-C8-O9 68°, 0.126
4: C1-C2-O3-C4 79°; C2-O3-C4-C5 110°; C4-C5-C6-O7 179°; C5-C6-O7-C8 179°; C6-O7-C8-O9 68°, 0.152
5: C1-C2-O3-C4 -179°; C2-O3-C4-C5 77°; C4-C5-C6-O7 179°; C5-C6-O7-C8 -84°; C6-O7-C8-O9 -70°, 0.180